Computed bond dissociation enthalpies of Cc1cc(Br)[nH]c1C=Nc1ccncc1 (isolated molecules, 298.15 K, some bonds left out, machine-learned potential, ±0.03 eV)

{"bond": "C-C", "radicals_formed": "[CH3] + Brc1c[c]c(C=Nc2ccncc2)[nH]1", "bond_dissociation_enthalpy_ev": 4.782}
{"bond": "C-Br", "radicals_formed": "Cc1c[c][nH]c1C=Nc1ccncc1 + [Br]", "bond_dissociation_enthalpy_ev": 3.752}
{"bond": "C-C", "radicals_formed": "Cc1[c][nH]c(Br)c1 + [CH]=Nc1ccncc1", "bond_dissociation_enthalpy_ev": 5.216}
{"bond": "C-N", "radicals_formed": "Cc1cc(Br)[nH]c1C=[N] + [c]1ccncc1", "bond_dissociation_enthalpy_ev": 4.131}
{"bond": "C-H", "radicals_formed": "[CH2]c1cc(Br)[nH]c1C=Nc1ccncc1 + [H]", "bond_dissociation_enthalpy_ev": 3.823}
{"bond": "C-H", "radicals_formed": "Cc1[c]c(Br)[nH]c1C=Nc1ccncc1 + [H]", "bond_dissociation_enthalpy_ev": 5.237}
{"bond": "N-H", "radicals_formed": "CC1=C(C=Nc2ccncc2)[N]C(Br)=C1 + [H]", "bond_dissociation_enthalpy_ev": 3.945}
{"bond": "C-H", "radicals_formed": "Cc1cc(Br)[nH]c1[C]=Nc1ccncc1 + [H]", "bond_dissociation_enthalpy_ev": 4.296}
{"bond": "C-H", "radicals_formed": "Cc1cc(Br)[nH]c1C=Nc1[c]cncc1 + [H]", "bond_dissociation_enthalpy_ev": 4.907}